Calculated acidities (gas phase, 298.15 K, from a machine-learned potential, ±2 kJ/mol)

CP(C)c1c[nH]c2ccccc12

ion formed,atom,deprotonation enthalpy (kJ/mol)
CP(C)c1c[n-]c2ccccc12,N,1436

CS(=O)(=O)c1c[nH]c2ccccc12

ion formed,atom,deprotonation enthalpy (kJ/mol)
CS(=O)(=O)c1c[n-]c2ccccc12,N,1387
[CH2-]S(=O)(=O)c1c[nH]c2ccccc12,C,1535

CS(=O)c1c[nH]c2ccccc12

ion formed,atom,deprotonation enthalpy (kJ/mol)
CS(=O)c1c[n-]c2ccccc12,N,1407
[CH2-]S(=O)c1c[nH]c2ccccc12,C,1556

CSc1c[nH]c2ccccc12

ion formed,atom,deprotonation enthalpy (kJ/mol)
CSc1c[n-]c2ccccc12,N,1434

Cc1c[nH]c2ccccc12

ion formed,atom,deprotonation enthalpy (kJ/mol)
Cc1c[n-]c2ccccc12,N,1468

Cc1ccc(-c2c[nH]c3ccccc23)cc1

ion formed,atom,deprotonation enthalpy (kJ/mol)
Cc1ccc(-c2c[n-]c3ccccc23)cc1,N,1438

ClCc1c[nH]c2ccccc12

ion formed,atom,deprotonation enthalpy (kJ/mol)
ClCc1c[n-]c2ccccc12,N,1429

Clc1ccc(-c2c[nH]c3ccccc23)cc1

ion formed,atom,deprotonation enthalpy (kJ/mol)
Clc1ccc(-c2c[n-]c3ccccc23)cc1,N,1420